Calculated heats of reaction (isolated molecules, 298.15 K, machine-learned potential, ±0.5 kcal/mol)

reaction	type	heat of reaction (kcal/mol)	Gibbs energy of reaction (kcal/mol)
O=C=CCC1CCC1 + chlorine (ClCl) → O=C=CCC1CC(Cl)C1 + hydrogen chloride (Cl)	chlorination of a saturated carbon	-32.1	-31.5
O=C=CCC1CCC1 + chlorine (ClCl) → O=C=CCC1(Cl)CCC1 + hydrogen chloride (Cl)	chlorination of a saturated carbon	-34.2	-33.2
COC=COO + hydrogen bromide (Br) → COCC(Br)OO	addition of hydrogen bromide to the C=C bond	-18.0	-7.5
COC=COO + water (O) → COCC(O)OO	addition of water to the C=C bond	-17.8	-6.4